Geometry and vibrations (calculated, isolated molecules, Å, at the energy minimum)

**C=Cc1nc(Nc2ccccc2)c(O)nc1[N+](=O)[O-], C12H10N4O3**

29
C=Cc1nc(Nc2ccccc2)c(O)nc1[N+](=O)[O-] C12H10N4O3
C 2.04 -2.38 0.27
N 3.27 -3.18 0.37
H -3.22 4.46 -0.46
C -1.51 3.21 -0.10
H 4.20 -0.66 0.19
O -1.37 -3.14 0.42
H -0.82 4.05 -0.01
H -2.25 -1.17 0.12
O 3.27 -4.11 1.15
H -1.16 -4.07 0.57
C -1.01 1.92 0.04
C -0.26 -1.06 0.13
N -1.50 -0.50 0.07
C 3.25 -0.18 0.00
H -3.92 0.23 -0.42
H -4.77 2.52 -0.66
C -3.72 2.36 -0.47
C 3.20 1.12 -0.32
H 4.11 1.70 -0.37
H 2.26 1.61 -0.54
H 0.03 1.75 0.24
C -1.88 0.84 -0.08
C -2.85 3.45 -0.35
C -0.20 -2.48 0.33
C -3.24 1.07 -0.33
O 4.21 -2.85 -0.34
N 0.85 -0.37 0.04
C 2.05 -1.01 0.09
N 0.92 -3.11 0.41

Harmonic vibrations (cm^-1): 22, 28, 47, 75, 84, 91, 160, 207, 212, 228, 239, 258, 288, 378, 385, 412, 429, 444, 480, 506, 512, 522, 557, 588, 613, 620, 652, 688, 701, 719, 760, 766, 779, 810, 822, 843, 860, 916, 930, 958, 984, 1003, 1011, 1017, 1051, 1056, 1103, 1133, 1174, 1183, 1201, 1244, 1263, 1270, 1331, 1342, 1359, 1372, 1393, 1436, 1465, 1484, 1520, 1534, 1579, 1597, 1630, 1635, 1654, 1657, 1679, 3164, 3168, 3188, 3198, 3212, 3230, 3259, 3261, 3619, 3783
Zero-point energy: 5.829 eV
Entropy at 298.15 K (vibrations below 60 cm^-1 counted as 60): 534.8 J/(mol K)
Rotational constants (GHz): 0.813, 0.211, 0.170

**OCCC/N=C/CCl, C5H10ClNO**

18
OCCC/N=C/CCl C5H10ClNO
C 0.51 0.43 1.00
C 1.15 -2.03 -1.74
O -2.31 0.47 -0.27
Cl 2.26 -3.39 -1.40
C -0.41 1.62 0.75
H 0.27 -0.01 1.97
N 0.30 -0.60 -0.00
C -1.88 1.26 0.82
H -1.68 -0.25 -0.35
H -0.19 2.38 1.51
C 1.30 -0.99 -0.67
H -0.19 2.06 -0.22
H 0.14 -2.41 -1.76
H -2.09 0.75 1.77
H 1.56 0.75 1.02
H -2.48 2.17 0.80
H 2.31 -0.60 -0.50
H 1.43 -1.63 -2.71

Harmonic vibrations (cm^-1): 39, 76, 88, 108, 198, 267, 310, 364, 434, 492, 536, 587, 756, 819, 863, 917, 925, 989, 996, 1090, 1108, 1122, 1143, 1209, 1228, 1252, 1283, 1299, 1371, 1383, 1396, 1409, 1468, 1480, 1481, 1498, 1522, 1729, 2986, 2996, 3039, 3042, 3065, 3091, 3092, 3093, 3171, 3728
Zero-point energy: 4.125 eV
Entropy at 298.15 K (vibrations below 60 cm^-1 counted as 60): 402.8 J/(mol K)
Rotational constants (GHz): 4.455, 0.591, 0.544

**CC[C@H]1NCS[C@H](NC(=O)n2ccc(CCCO)c2)[C@@H]1C=O, C15H23N3O3S**

45
CC[C@H]1NCS[C@H](NC(=O)n2ccc(CCCO)c2)[C@@H]1C=O C15H23N3O3S
H 1.49 0.48 -4.20
C 2.48 0.66 -4.61
O 1.15 -1.33 4.02
H -3.33 -2.03 2.23
H -3.53 -2.30 3.94
H -2.20 -3.79 1.64
C -0.69 -0.92 2.52
C 1.60 2.47 -2.36
C 2.88 2.66 -3.10
C 0.42 3.27 -2.45
C -1.18 -3.79 2.03
H 1.47 -0.48 2.23
H -4.61 -0.18 3.36
H -3.18 0.41 2.54
H 2.07 2.69 -5.10
C -0.53 2.73 -1.63
C -1.54 -1.81 3.43
H -1.87 -1.29 0.76
C -0.70 0.81 -0.14
H -1.32 -1.51 4.46
O 3.36 -0.15 -3.84
H 0.29 4.16 -3.05
C 1.32 1.45 -1.49
H 0.61 -0.74 -0.43
C 2.82 2.14 -4.54
C 0.76 -0.92 2.95
N -0.10 -0.37 0.18
C -0.81 -1.30 1.05
N 0.01 1.60 -1.04
H -3.18 0.21 4.30
H -1.03 0.12 2.61
H 2.47 0.33 -5.65
H 4.23 -0.11 -4.24
H -0.23 -3.34 3.76
H -1.54 3.02 -1.39
H 1.96 0.66 -1.14
H 3.68 2.14 -2.57
H 3.14 3.72 -3.11
N -1.15 -3.22 3.34
H 3.78 2.32 -5.02
H -0.82 -4.81 2.06
C -3.04 -1.66 3.21
O -1.76 1.16 0.33
S -0.13 -2.95 0.76
C -3.53 -0.22 3.36

Harmonic vibrations (cm^-1): 12, 19, 32, 45, 48, 70, 74, 87, 97, 102, 142, 159, 162, 180, 187, 216, 237, 258, 266, 276, 291, 294, 322, 345, 375, 388, 401, 442, 447, 484, 513, 543, 590, 603, 627, 642, 651, 674, 712, 715, 727, 767, 776, 778, 795, 809, 838, 875, 882, 886, 898, 938, 951, 980, 991, 1000, 1027, 1036, 1037, 1070, 1071, 1079, 1086, 1104, 1113, 1138, 1154, 1159, 1172, 1189, 1198, 1218, 1257, 1263, 1279, 1284, 1296, 1308, 1312, 1317, 1345, 1348, 1366, 1370, 1379, 1392, 1398, 1407, 1415, 1421, 1425, 1427, 1443, 1480, 1481, 1492, 1505, 1507, 1513, 1514, 1527, 1527, 1536, 1625, 1760, 1768, 2961, 3019, 3029, 3033, 3034, 3042, 3051, 3067, 3069, 3071, 3081, 3089, 3102, 3110, 3111, 3121, 3144, 3243, 3263, 3290, 3539, 3626, 3842
Zero-point energy: 10.296 eV
Entropy at 298.15 K (vibrations below 60 cm^-1 counted as 60): 668.8 J/(mol K)
Rotational constants (GHz): 0.481, 0.123, 0.111

**CC[C@H]1NCS[C@@H](NC(=O)n2ccc(CCCO)c2)[C@@H]1C=O, C15H23N3O3S**

45
CC[C@H]1NCS[C@@H](NC(=O)n2ccc(CCCO)c2)[C@@H]1C=O C15H23N3O3S
C 0.20 -2.43 0.35
C -0.48 5.03 0.49
N -1.07 -0.31 0.37
H 0.81 -6.46 -0.60
H -0.56 -4.33 -0.31
H 0.28 -2.52 -1.87
H -2.19 -4.29 2.92
H 1.10 6.34 1.14
H 0.96 -6.55 1.15
H -1.04 5.86 0.04
C -1.29 0.27 -0.85
C 0.77 -2.06 -0.99
C 1.63 5.65 -0.81
H -1.83 -2.08 -0.30
H 1.31 6.83 -2.32
H 1.94 -4.23 -0.59
C -1.17 -1.74 0.49
H -1.23 1.88 -2.98
H -0.79 4.51 -2.42
H 2.10 -4.30 1.15
H 1.62 4.72 -1.38
O -1.64 -0.34 -1.83
N -0.49 -4.41 1.74
C -1.81 -3.91 1.98
S -1.94 -2.09 2.10
H 1.56 4.64 1.06
C 1.00 5.42 0.55
O 0.88 6.65 -1.48
H -0.50 0.18 1.04
C -0.86 3.69 -1.73
C 0.10 -3.97 0.49
O 1.70 -1.31 -1.14
H 0.13 -4.16 2.51
C -0.89 2.52 0.19
H -0.93 2.19 1.22
C -0.74 3.79 -0.30
C 1.41 -6.14 0.25
H -2.46 -4.24 1.18
H 0.87 -2.04 1.12
C 1.47 -4.62 0.32
H -0.85 4.90 1.50
H 2.67 5.96 -0.68
N -1.10 1.66 -0.87
C -1.08 2.38 -2.04
H 2.41 -6.56 0.13

Harmonic vibrations (cm^-1): 15, 18, 31, 38, 56, 73, 77, 79, 86, 98, 118, 151, 160, 182, 192, 208, 247, 257, 268, 288, 292, 302, 309, 350, 354, 367, 388, 425, 466, 481, 511, 517, 535, 550, 597, 609, 640, 680, 683, 723, 758, 766, 769, 786, 807, 808, 872, 873, 888, 898, 948, 949, 964, 992, 998, 1013, 1032, 1048, 1072, 1074, 1086, 1089, 1105, 1109, 1130, 1139, 1148, 1167, 1175, 1191, 1212, 1234, 1241, 1245, 1258, 1266, 1289, 1295, 1307, 1325, 1334, 1344, 1351, 1365, 1377, 1389, 1390, 1398, 1402, 1418, 1422, 1444, 1460, 1475, 1479, 1482, 1495, 1503, 1510, 1518, 1527, 1533, 1549, 1625, 1763, 1770, 2936, 2997, 3015, 3023, 3036, 3044, 3047, 3051, 3056, 3059, 3072, 3086, 3086, 3104, 3116, 3130, 3138, 3249, 3259, 3292, 3504, 3630, 3860
Zero-point energy: 10.282 eV
Entropy at 298.15 K (vibrations below 60 cm^-1 counted as 60): 674.2 J/(mol K)
Rotational constants (GHz): 0.561, 0.103, 0.098

**CO[C@]1(CSC)C[C@H]([N+](=O)[O-])[C@](CCO)([N+](=O)[O-])C1, C10H18N2O6S**

37
CO[C@]1(CSC)C[C@H]([N+](=O)[O-])[C@](CCO)([N+](=O)[O-])C1 C10H18N2O6S
O 1.19 0.07 2.01
S -1.61 -0.57 2.95
C -0.55 0.29 -2.19
C 0.19 0.16 1.01
C 0.75 0.27 -1.38
H 1.56 1.60 0.12
C -3.31 -0.00 3.18
N 2.53 -1.23 -0.39
O 1.97 2.01 -2.36
H 2.30 1.06 3.37
H -0.82 -1.50 0.01
H 0.56 1.43 3.45
H -3.73 -0.59 4.00
H -1.92 0.48 0.82
H -3.90 -0.17 2.28
H -0.66 1.31 -2.57
C 0.60 1.14 -0.12
C 0.18 -1.23 0.36
N 1.80 0.80 -2.32
O 3.21 -0.22 -0.30
H -1.03 -2.60 -3.50
H -1.50 -0.35 -3.99
H -3.34 1.05 3.45
H 0.51 -2.00 1.06
H 0.97 -1.92 -1.57
C 1.10 -1.12 -0.85
O -0.99 -1.96 -2.79
H 1.57 2.12 2.15
O 2.36 -0.01 -3.05
C -1.16 0.54 1.60
H -1.14 1.58 1.96
H 0.23 -0.72 -3.93
H -1.38 0.12 -1.50
C 1.40 1.24 2.78
C -0.69 -0.68 -3.34
H -0.12 1.94 -0.29
O 2.90 -2.36 -0.11

Harmonic vibrations (cm^-1): 33, 47, 53, 59, 83, 87, 102, 109, 128, 141, 163, 170, 185, 198, 205, 232, 252, 272, 277, 292, 306, 329, 375, 382, 424, 440, 455, 496, 510, 607, 650, 680, 721, 740, 748, 773, 801, 812, 837, 873, 875, 881, 910, 926, 976, 980, 989, 1000, 1019, 1048, 1066, 1099, 1114, 1121, 1128, 1164, 1183, 1188, 1214, 1237, 1244, 1260, 1280, 1282, 1290, 1301, 1327, 1338, 1352, 1360, 1376, 1385, 1403, 1412, 1465, 1467, 1471, 1478, 1480, 1487, 1489, 1492, 1502, 1522, 1527, 1607, 1620, 3014, 3028, 3030, 3040, 3054, 3075, 3078, 3079, 3080, 3089, 3107, 3124, 3146, 3148, 3153, 3155, 3193, 3853
Zero-point energy: 8.110 eV
Entropy at 298.15 K (vibrations below 60 cm^-1 counted as 60): 618.1 J/(mol K)
Rotational constants (GHz): 0.500, 0.253, 0.220